# Reaction enthalpies from bond strengths, computed (isolated molecules, 298.15 K, bond dissociation enthalpies in kcal/mol, ±0.6 kcal/mol)

CC(=O)OC1CCCC(CO)N1 + methane (C) -> COC1CCCC(CO)N1 + acetaldehyde (CC=O); broken O-C in CC(=O)OC1CCCC(CO)N1 101.3, C-H in methane (C) 104.7; formed O-C in COC1CCCC(CO)N1 85.1, C-H in acetaldehyde (CC=O) 89.1; ΔH 206.0 - 174.2 = 31.8 kcal/mol

CS(=O)C=CCC(C)(C)C + chloromethane (CCl) -> methane (C) + CC(C)(C)CC=CS(=O)CCl; broken H-C in CS(=O)C=CCC(C)(C)C 102.1, C-Cl in chloromethane (CCl) 83.6; formed H-C in methane (C) 104.7, C-Cl in CC(C)(C)CC=CS(=O)CCl 82.0; ΔH 185.7 - 186.7 = -1.0 kcal/mol